Computed bond strengths (gas phase, 298.15 K, some bonds left out, machine-learned potential, ±0.03 eV)

**O=S(=O)(CC#Cc1ncc[nH]1)C1CCCOC1(Cl)C(F)F**

bond: radicals formed, bond dissociation enthalpy (eV)
C-C: [C]#CCS(=O)(=O)C1CCCOC1(Cl)C(F)F + [c]1ncc[nH]1, 6.327
C-C: [CH2]S(=O)(=O)C1CCCOC1(Cl)C(F)F + [C]#Cc1ncc[nH]1, 5.289
C-H: O=S(=O)(CC#Cc1nc[c][nH]1)C1CCCOC1(Cl)C(F)F + hydrogen atom ([H]), 5.225
C-F: O=S(=O)(CC#Cc1ncc[nH]1)C1CCCOC1(Cl)[CH]F + fluorine atom ([F]), 5.176
C-H: O=S(=O)(CC#Cc1n[c]c[nH]1)C1CCCOC1(Cl)C(F)F + hydrogen atom ([H]), 5.104
C-H: O=S(=O)(CC#Cc1ncc[nH]1)C1CCCOC1(Cl)[C](F)F + hydrogen atom ([H]), 4.451
C-H: O=S(=O)(CC#Cc1ncc[nH]1)C1C[CH]COC1(Cl)C(F)F + hydrogen atom ([H]), 4.297
C-H: O=S(=O)(CC#Cc1ncc[nH]1)C1CC[CH]OC1(Cl)C(F)F + hydrogen atom ([H]), 4.271
C-H: O=S(=O)(CC#Cc1ncc[nH]1)C1[CH]CCOC1(Cl)C(F)F + hydrogen atom ([H]), 4.254
C-H: O=S(=O)(CC#Cc1ncc[nH]1)[C]1CCCOC1(Cl)C(F)F + hydrogen atom ([H]), 4.176
N-H: O=S(=O)(CC#CC1=NC=C[N]1)C1CCCOC1(Cl)C(F)F + hydrogen atom ([H]), 4.074
C-H: O=S(=O)([CH]C#Cc1ncc[nH]1)C1CCCOC1(Cl)C(F)F + hydrogen atom ([H]), 3.761
C-C: O=S(=O)(CC#Cc1ncc[nH]1)C1CCCO[C]1Cl + F[CH]F, 3.740
C-Cl: O=S(=O)(CC#Cc1ncc[nH]1)C1CCCO[C]1C(F)F + chlorine atom ([Cl]), 3.267
C-S: O=[S](=O)C1CCCOC1(Cl)C(F)F + [CH2]C#Cc1ncc[nH]1, 2.375

**O=S(=O)(CC12CCCC1CCC2)c1ccccn1**

C-H: O=S(=O)(CC12CCCC1CCC2)c1[c]cccn1 + hydrogen atom ([H]), 5.019
C-H: O=S(=O)(CC12CCCC1CCC2)c1cc[c]cn1 + hydrogen atom ([H]), 4.938
C-H: O=S(=O)(CC12CCCC1CCC2)c1c[c]ccn1 + hydrogen atom ([H]), 4.875
C-H: O=S(=O)(CC12CCCC1CCC2)c1ccc[c]n1 + hydrogen atom ([H]), 4.693
C-H: O=S(=O)(CC12C[CH]CC1CCC2)c1ccccn1 + hydrogen atom ([H]), 4.322
C-H: O=S(=O)([CH]C12CCCC1CCC2)c1ccccn1 + hydrogen atom ([H]), 4.312
C-H: O=S(=O)(CC12CCC[C]1CCC2)c1ccccn1 + hydrogen atom ([H]), 4.258
C-H: O=S(=O)(CC12CC[CH]C1CCC2)c1ccccn1 + hydrogen atom ([H]), 4.247
C-H: O=S(=O)(CC12[CH]CCC1CCC2)c1ccccn1 + hydrogen atom ([H]), 4.213
C-C: [CH2]S(=O)(=O)c1ccccn1 + C1C[C]2CCCC2C1, 3.957
C-S: O=[S](=O)CC12CCCC1CCC2 + [c]1ccccn1, 3.266
C-S: O=[S](=O)c1ccccn1 + [CH2]C12CCCC1CCC2, 3.151

**O=S(=O)(CC1Cc2nncnc2SC1O)Nc1ccncc1**

C-H: O=S(=O)(CC1Cc2nncnc2SC1O)Nc1[c]cncc1 + hydrogen atom ([H]), 4.982
C-H: O=S(=O)(CC1Cc2nn[c]nc2SC1O)Nc1ccncc1 + hydrogen atom ([H]), 4.813
C-H: O=S(=O)(CC1Cc2nncnc2SC1O)Nc1c[c]ncc1 + hydrogen atom ([H]), 4.681
C-N: [NH]S(=O)(=O)CC1Cc2nncnc2SC1O + [c]1ccncc1, 4.564
O-H: [O]C1Sc2ncnnc2CC1CS(=O)(=O)Nc1ccncc1 + hydrogen atom ([H]), 4.553
C-H: O=S(=O)([CH]C1Cc2nncnc2SC1O)Nc1ccncc1 + hydrogen atom ([H]), 4.290
N-H: O=S(=O)(CC1Cc2nncnc2SC1O)[N]c1ccncc1 + hydrogen atom ([H]), 4.269
C-H: O=S(=O)(C[C]1Cc2nncnc2SC1O)Nc1ccncc1 + hydrogen atom ([H]), 4.209
C-C: [CH2]S(=O)(=O)Nc1ccncc1 + OC1[CH]Cc2nncnc2S1, 4.068
C-H: O=S(=O)(CC1Cc2nncnc2S[C]1O)Nc1ccncc1 + hydrogen atom ([H]), 4.027
C-H: O=S(=O)(CC1[CH]c2nncnc2SC1O)Nc1ccncc1 + hydrogen atom ([H]), 3.936
C-O: O=S(=O)(CC1[CH]Sc2ncnnc2C1)Nc1ccncc1 + hydroxyl radical ([OH]), 3.870
C-S: O=[S](=O)Nc1ccncc1 + [CH2]C1Cc2nncnc2SC1O, 3.350
N-S: O=[S](=O)CC1Cc2nncnc2SC1O + [NH]c1ccncc1, 2.922

**O=S(=O)(CC=Nc1ccccc1)C1CS1**

C-H: O=S(=O)(CC=Nc1cc[c]cc1)C1CS1 + hydrogen atom ([H]), 4.916
C-H: O=S(=O)(CC=Nc1[c]cccc1)C1CS1 + hydrogen atom ([H]), 4.910
C-H: O=S(=O)(CC=Nc1c[c]ccc1)C1CS1 + hydrogen atom ([H]), 4.899
C-H: O=S(=O)(CC=Nc1ccccc1)C1[CH]S1 + hydrogen atom ([H]), 4.438
C-H: O=S(=O)(CC=Nc1ccccc1)[C]1CS1 + hydrogen atom ([H]), 4.365
C-H: O=S(=O)(C[C]=Nc1ccccc1)C1CS1 + hydrogen atom ([H]), 4.267
C-C: [CH2]S(=O)(=O)C1CS1 + [CH]=Nc1ccccc1, 4.060
C-N: [N]=CCS(=O)(=O)C1CS1 + phenyl radical ([c]1ccccc1), 4.025
C-H: O=S(=O)([CH]C=Nc1ccccc1)C1CS1 + hydrogen atom ([H]), 3.830
C-S: O=[S](=O)CC=Nc1ccccc1 + [CH]1CS1, 3.144
C-S: O=[S](=O)C1CS1 + [CH2]C=Nc1ccccc1, 2.564